Geometry, computed (isolated molecules, Å, at the energy minimum):

**N#C[C@H]1CC[C@H](NC(=O)Nc2ncns2)CN1, C9H12N6OS**

Rotational constants (GHz): 1.745, 0.144, 0.137

29
N#C[C@H]1CC[C@H](NC(=O)Nc2ncns2)CN1
N 4.2212 -2.2173 3.6832
C 3.2122 -1.9309 3.1975
C 1.9472 -1.5038 2.5876
C 1.6884 -0.0220 2.8890
C 0.4052 0.4305 2.2021
C 0.4635 0.1148 0.7163
N -0.7740 0.5236 0.0753
C -0.8175 0.6759 -1.2764
O 0.1604 0.6001 -1.9988
N -2.0668 0.9514 -1.7942
C -2.2708 1.1455 -3.1387
N -3.4603 1.4254 -3.6068
C -3.3442 1.5537 -4.9618
N -2.1830 1.3945 -5.5404
S -1.0683 1.0554 -4.3617
C 0.7507 -1.3731 0.5007
N 1.9618 -1.8309 1.1670
H 1.1485 -2.0970 3.0439
H 2.5349 0.5624 2.5220
H 1.6273 0.1320 3.9664
H 0.2462 1.4981 2.3533
H -0.4487 -0.0941 2.6463
H 1.2650 0.6913 0.2509
H -1.6334 0.3950 0.5807
H -2.8717 1.0922 -1.2074
H -4.2181 1.7875 -5.5501
H 0.8365 -1.5812 -0.5638
H -0.0921 -1.9539 0.8898
H 2.7800 -1.4253 0.7281

**N#C[C@H]1CC[C@@H](NC(=O)Nc2ncns2)CN1, C9H12N6OS**

Rotational constants (GHz): 0.896, 0.196, 0.174

29
N#C[C@H]1CC[C@@H](NC(=O)Nc2ncns2)CN1
N -2.6258 -0.0280 -3.1987
C -1.8385 -0.8480 -2.9821
C -0.8389 -1.8920 -2.6373
C 0.5677 -1.2924 -2.6552
C 0.7497 -0.2960 -1.5163
C 0.3834 -0.9326 -0.1834
N 0.4830 0.0642 0.8640
C 0.5786 -0.3091 2.1510
O 0.6217 -1.4544 2.5567
N 0.6420 0.7385 3.0971
C 0.5919 2.0847 2.9039
N 0.4838 2.6832 1.7410
C 0.4644 4.0328 1.9560
N 0.5481 4.5138 3.1671
S 0.6645 3.2236 4.2022
C -1.0227 -1.5204 -0.2468
N -1.0821 -2.4901 -1.3358
H -0.9136 -2.6717 -3.3944
H 1.2674 -2.1208 -2.5436
H 0.7539 -0.8138 -3.6157
H 0.1039 0.5717 -1.6852
H 1.7785 0.0632 -1.4885
H 1.0766 -1.7423 0.0480
H 0.4179 1.0528 0.6558
H 0.7156 0.3883 4.0373
H 0.3782 4.7035 1.1150
H -1.7416 -0.6977 -0.3705
H -1.2403 -2.0342 0.6871
H -1.9675 -2.9766 -1.3286